Calculated conformers (gas phase, atoms numbered as in the SMILES, hydrogens last, machine-learned potential, ±0.1 kcal/mol)

C#C[C@@]12S[C@@H](Br)C[C@@H](B(O)OCC)[C@]1(F)C[C@@]2(C(N)=O)C(C)(C)C:

{"conformer": "1", "shape": "C7-C8-B9-O10 156°; C8-B9-O10-H30 -8°; C8-B9-O11-C12 -179°; B9-O11-C12-C13 -86°; C16-C17-C18-N19 -159°", "relative_energy_kcal_per_mol": 0.00}
{"conformer": "2", "shape": "C7-C8-B9-O10 156°; C8-B9-O10-H30 -9°; C8-B9-O11-C12 -176°; B9-O11-C12-C13 -176°; C16-C17-C18-N19 -159°", "relative_energy_kcal_per_mol": 0.09}
{"conformer": "3", "shape": "C7-C8-B9-O10 10°; C8-B9-O10-H30 3°; C8-B9-O11-C12 -174°; B9-O11-C12-C13 88°; C16-C17-C18-N19 29°", "relative_energy_kcal_per_mol": 1.20}
{"conformer": "4", "shape": "C7-C8-B9-O10 30°; C8-B9-O10-H30 8°; C8-B9-O11-C12 -1°; B9-O11-C12-C13 -118°; C16-C17-C18-N19 -159°", "relative_energy_kcal_per_mol": 3.71}

C#C[C@@]12S[C@@H](Br)C[C@@H](B(O)OCC)[C@]1(F)C[C@]2(C(N)=O)C(C)(C)C:

{"conformer": "1", "shape": "C7-C8-B9-O10 110°; C8-B9-O10-H30 -3°; C8-B9-O11-C12 179°; B9-O11-C12-C13 178°; C16-C17-C18-N19 155°", "relative_energy_kcal_per_mol": 0.00}
{"conformer": "2", "shape": "C7-C8-B9-O10 120°; C8-B9-O10-H30 -7°; C8-B9-O11-C12 179°; B9-O11-C12-C13 -163°; C16-C17-C18-N19 155°", "relative_energy_kcal_per_mol": 0.03}
{"conformer": "3", "shape": "C7-C8-B9-O10 -1°; C8-B9-O10-H30 180°; C8-B9-O11-C12 -177°; B9-O11-C12-C13 172°; C16-C17-C18-N19 154°", "relative_energy_kcal_per_mol": 2.50}
{"conformer": "4", "shape": "C7-C8-B9-O10 93°; C8-B9-O10-H30 -2°; C8-B9-O11-C12 179°; B9-O11-C12-C13 87°; C16-C17-C18-N19 163°", "relative_energy_kcal_per_mol": 2.79}
{"conformer": "5", "shape": "C7-C8-B9-O10 177°; C8-B9-O10-H30 -1°; C8-B9-O11-C12 179°; B9-O11-C12-C13 -129°; C16-C17-C18-N19 1°", "relative_energy_kcal_per_mol": 5.06}

C#C[C@@]12S[C@@H](Br)C[C@H](B(O)OCC)[C@]1(F)C[C@]2(C(N)=O)C(C)(C)C:

{"conformer": "1", "shape": "C7-C8-B9-O10 -73°; C8-B9-O10-H30 -180°; C8-B9-O11-C12 -179°; B9-O11-C12-C13 176°; C16-C17-C18-N19 151°; C2 on C3 axial; C17 on C3 axial; Br6 on C5 axial; B9 on C8 equatorial; F15 on C14 equatorial; C16 on C14 axial", "relative_energy_kcal_per_mol": 0.00}
{"conformer": "2", "shape": "C7-C8-B9-O10 -161°; C8-B9-O10-H30 2°; C8-B9-O11-C12 177°; B9-O11-C12-C13 175°; C16-C17-C18-N19 155°", "relative_energy_kcal_per_mol": 0.64}
{"conformer": "3", "shape": "C7-C8-B9-O10 -178°; C8-B9-O10-H30 2°; C8-B9-O11-C12 176°; B9-O11-C12-C13 -179°; C16-C17-C18-N19 -12°", "relative_energy_kcal_per_mol": 1.44}
{"conformer": "4", "shape": "C7-C8-B9-O10 -54°; C8-B9-O10-H30 -2°; C8-B9-O11-C12 5°; B9-O11-C12-C13 174°; C16-C17-C18-N19 154°", "relative_energy_kcal_per_mol": 6.63}

C#C[C@@]12S[C@H](Br)C[C@@H](B(O)OCC)[C@@]1(F)C[C@@]2(C(N)=O)C(C)(C)C:

{"conformer": "1", "shape": "C7-C8-B9-O10 -14°; C8-B9-O10-H30 -175°; C8-B9-O11-C12 -177°; B9-O11-C12-C13 171°; C16-C17-C18-N19 32°; C2 on C3 axial; C17 on C3 equatorial; Br6 on C5 equatorial; B9 on C8 axial; F15 on C14 axial; C16 on C14 equatorial", "relative_energy_kcal_per_mol": 0.00}
{"conformer": "2", "shape": "C7-C8-B9-O10 179°; C8-B9-O10-H30 177°; C8-B9-O11-C12 -179°; B9-O11-C12-C13 -175°; C16-C17-C18-N19 -148°; C2 on C3 axial; C17 on C3 equatorial; Br6 on C5 equatorial; B9 on C8 axial; F15 on C14 axial; C16 on C14 equatorial", "relative_energy_kcal_per_mol": 0.24}
{"conformer": "3", "shape": "C7-C8-B9-O10 179°; C8-B9-O10-H30 177°; C8-B9-O11-C12 -178°; B9-O11-C12-C13 123°; C16-C17-C18-N19 -148°; C2 on C3 axial; C17 on C3 equatorial; Br6 on C5 equatorial; B9 on C8 axial; F15 on C14 axial; C16 on C14 equatorial", "relative_energy_kcal_per_mol": 1.38}
{"conformer": "4", "shape": "C7-C8-B9-O10 -12°; C8-B9-O10-H30 4°; C8-B9-O11-C12 -179°; B9-O11-C12-C13 90°; C16-C17-C18-N19 -145°", "relative_energy_kcal_per_mol": 2.69}
{"conformer": "5", "shape": "C7-C8-B9-O10 -16°; C8-B9-O10-H30 -175°; C8-B9-O11-C12 177°; B9-O11-C12-C13 -86°; C16-C17-C18-N19 -145°", "relative_energy_kcal_per_mol": 4.39}

C#C[C@@H]1[C@@H](C#N)[C@@H](CN)NC[C@@H]1[N+](=O)[O-]:

{"conformer": "1", "shape": "C4-C7-C8-N9 -57°; C7-C8-N9-H22 -80°; C11-C12-N13-O14 180°; C2 on C3 axial; C5 on C4 axial; C8 on C7 equatorial; N13 on C12 equatorial", "relative_energy_kcal_per_mol": 0.00}
{"conformer": "2", "shape": "C4-C7-C8-N9 -61°; C7-C8-N9-H22 -80°; C11-C12-N13-O14 -177°; C2 on C3 axial; C5 on C4 axial; C8 on C7 equatorial; N13 on C12 equatorial", "relative_energy_kcal_per_mol": 0.62}
{"conformer": "3", "shape": "C4-C7-C8-N9 -171°; C7-C8-N9-H22 66°; C11-C12-N13-O14 180°; C2 on C3 axial; C5 on C4 axial; C8 on C7 equatorial; N13 on C12 equatorial", "relative_energy_kcal_per_mol": 1.00}
{"conformer": "4", "shape": "C4-C7-C8-N9 -54°; C7-C8-N9-H22 -149°; C11-C12-N13-O14 -177°; C2 on C3 axial; C5 on C4 axial; C8 on C7 equatorial; N13 on C12 equatorial", "relative_energy_kcal_per_mol": 1.33}
{"conformer": "5", "shape": "C4-C7-C8-N9 -177°; C7-C8-N9-H22 50°; C11-C12-N13-O14 -177°; C2 on C3 axial; C5 on C4 axial; C8 on C7 equatorial; N13 on C12 equatorial", "relative_energy_kcal_per_mol": 2.11}

C#C[C@@H]1[C@@H](C#N)[C@H](CN)NC[C@@H]1[N+](=O)[O-]:

{"conformer": "1", "shape": "C4-C7-C8-N9 180°; C7-C8-N9-H22 -82°; C11-C12-N13-O14 -109°; C2 on C3 equatorial; C5 on C4 equatorial; C8 on C7 equatorial; N13 on C12 axial", "relative_energy_kcal_per_mol": 0.00}
{"conformer": "2", "shape": "C4-C7-C8-N9 -54°; C7-C8-N9-H22 -63°; C11-C12-N13-O14 -110°; C2 on C3 equatorial; C5 on C4 equatorial; C8 on C7 equatorial; N13 on C12 axial", "relative_energy_kcal_per_mol": 1.69}
{"conformer": "3", "shape": "C4-C7-C8-N9 180°; C7-C8-N9-H22 70°; C11-C12-N13-O14 70°; C2 on C3 equatorial; C5 on C4 equatorial; C8 on C7 equatorial; N13 on C12 axial", "relative_energy_kcal_per_mol": 2.87}
{"conformer": "4", "shape": "C4-C7-C8-N9 44°; C7-C8-N9-H22 68°; C11-C12-N13-O14 103°; C2 on C3 equatorial; C5 on C4 equatorial; C8 on C7 equatorial; N13 on C12 axial", "relative_energy_kcal_per_mol": 3.46}